Calculated tautomers (gas phase, 298.15 K, ±0.02 eV)

tautomer A,tautomer B,ΔH (A to B) (eV),ΔG (A to B) (eV)
OCc1cc(C2CC2)n[nH]1,OCc1cc(C2CC2)[nH]n1,0.006,0.000
CC(CS)OC(O)=CB(O)O,CC(CS)OC(=O)CB(O)O,-0.817,-0.828
C=C(O)Oc1ccc(-c2ccccc2)cn1,CC(=O)Oc1ccc(-c2ccccc2)cn1,-0.893,-0.943
C=CC(OC(O)=C[Si](C)(C)C)OC(F)(F)F,C=CC(OC(=O)C[Si](C)(C)C)OC(F)(F)F,-1.109,-1.100
[N-]=[N+]=NC(O)=CCCCC(F)(F)F,[N-]=[N+]=NC(=O)CCCCC(F)(F)F,-0.861,-0.859
CC(C)(C)c1nc(C(=N)O)co1,CC(C)(C)c1nc(C(N)=O)co1,-0.536,-0.554
C=C(O)OC1CCCCC1C(=O)O,CC(=O)OC1CCCCC1C(=O)O,-1.080,-1.142
C=C(O)OC1CCCCC1=C(O)O,CC(=O)OC1CCCCC1C(=O)O,-2.230,-2.260
CC(=O)OC1CCCCC1=C(O)O,CC(=O)OC1CCCCC1C(=O)O,-0.805,-0.846
O=C(C=CO)c1cccc(F)c1,O=CCC(=O)c1cccc(F)c1,0.200,0.150
O=CC=C(O)c1cccc(F)c1,O=CCC(=O)c1cccc(F)c1,0.176,0.123